Enthalpies of isomers, computed (gas phase, 298.15 K)

**C4H8O3S (±1.5 kJ/mol)**

isomer: ΔH relative to the lowest isomer listed (kJ/mol)
C[S@@](=O)[C@@H]1COCO1: 190
O=C(O)CCSCO: 0

**C14H18N4O3S (±4 kJ/mol)**

Cc1nncn1C(=O)N[C@@H]1CC[C@H](CO)[C@@H]1Oc1cccs1: 18
C[C@@H](c1ccccc1)c1n[nH]c(NS(=O)(=O)[C@H]2CCCO2)n1: 0
COC(=O)[C@@]1(C#Cc2ccnnc2)C[C@H](NN)C[C@H]1SCO: 326

**C12H14O2 (±1 kJ/mol)**

C=CO[C@@H](/C=C\C(=C)C)c1ccco1: 14
C=CO[C@@H](/C=C/C(=C)C)c1ccco1: 0

**C6H8F3NO2 (±0.9 kJ/mol)**

CN(/C=C\OC(F)(F)F)CC=O: 0
CN(/C=C/OC(F)(F)F)CC=O: 1

**C9H14O3 (±0.9 kJ/mol)**

O=C(CC1CC1)C[C@@H](O)[C@H]1CO1: 0
O=C(CC1CC1)C[C@@H](O)[C@@H]1CO1: 1

**C17H21N3S (±1.3 kJ/mol)**

C#Cc1cncc(N(C)[C@@H]2C[C@H]3C[C@H]4SCC[C@@]34C2)c1N: 13
C#Cc1cncc(N(C)[C@@H]2C[C@@H]3C[C@@H]4SCC[C@@]34C2)c1N: 0

**C12H22N4O (±3 kJ/mol)**

CO[C@@H]1C[C@@H](Cc2ncn[nH]2)CCCCN1C: 0
CC(C)(C)[C@@]1(C)CC[C@@H](OCc2nnn[nH]2)C1: 46
CNCN(C)c1c([C@@H](C)O)ccnc1N(C)C: 34
CC[C@@H](C)[C@@H]1C[C@H]1[C@@H](O)CCCc1nn[nH]n1: 86

**C13H10N4O3 (±1.3 kJ/mol)**

C=Cc1ccc(C=O)c(/C=N\c2nc(C(N)=O)no2)c1: 12
C=Cc1ccc(C=O)c(/C=N/c2nc(C(N)=O)no2)c1: 0